Calculated positions (nm), relaxed molecules. Atoms in the order of the SMILES, hydrogens last

CN(CP(C)C)C(=O)CC1CCC1

33
CN(CP(C)C)C(=O)CC1CCC1
C 0.0391 0.0192 0.2580
N 0.0424 -0.0522 0.1321
C 0.0374 -0.1970 0.1411
P -0.1361 -0.2587 0.1643
C -0.0972 -0.4382 0.1625
C -0.1969 -0.2383 -0.0074
C 0.0637 0.0054 0.0103
O 0.0710 -0.0615 -0.0918
C 0.0775 0.1567 0.0064
C 0.0988 0.2071 -0.1344
C 0.1061 0.3598 -0.1568
C 0.0293 0.3391 -0.2892
C -0.0190 0.2031 -0.2339
H -0.0387 -0.0240 0.3210
H 0.1347 0.0112 0.3105
H 0.0161 0.1240 0.2430
H 0.0974 -0.2292 0.2266
H 0.0804 -0.2383 0.0499
H -0.0447 -0.4657 0.2540
H -0.1898 -0.4953 0.1589
H -0.0357 -0.4654 0.0765
H -0.2055 -0.1322 -0.0305
H -0.2959 -0.2830 -0.0156
H -0.1297 -0.2839 -0.0801
H -0.0125 0.2027 0.0480
H 0.1605 0.1870 0.0709
H 0.1853 0.1580 -0.1789
H 0.0443 0.4125 -0.0838
H 0.2043 0.4067 -0.1604
H -0.0455 0.4129 -0.3166
H 0.0979 0.3253 -0.3727
H -0.0250 0.1181 -0.3011
H -0.1140 0.2140 -0.1810

Bonds of each atom but hydrogen, with their lengths:
C1: N2 0.1448, H14 0.1090, H15 0.1094, H16 0.1083
N2: C1 0.1448, C3 0.1452, C7 0.1364
C3: N2 0.1452, P4 0.1856, H17 0.1093, H18 0.1090
P4: C3 0.1856, C5 0.1837, C6 0.1833
C5: P4 0.1837, H19 0.1090, H20 0.1088, H21 0.1092
C6: P4 0.1833, H22 0.1089, H23 0.1089, H24 0.1090
C7: N2 0.1364, O8 0.1223, C9 0.1520
O8: C7 0.1223
C9: C7 0.1520, C10 0.1511, H25 0.1093, H26 0.1094
C10: C9 0.1511, C11 0.1545, C13 0.1543, H27 0.1090
C11: C10 0.1545, C12 0.1545, H28 0.1092, H29 0.1089
C12: C11 0.1545, C13 0.1546, H30 0.1086, H31 0.1089
C13: C10 0.1543, C12 0.1546, H32 0.1085, H33 0.1093

Angles: C1–N2–C3 116°, C1–N2–C7 125°, C3–N2–C7 119°, N2–C3–P4 112°, C3–P4–C5 97°, C3–P4–C6 99°, C5–P4–C6 100°, N2–C7–O8 122°, N2–C7–C9 117°, O8–C7–C9 121°, C7–C9–C10 112°, C9–C10–C11 118°, C9–C10–C13 119°, C11–C10–C13 88°, C10–C11–C12 88°, C11–C12–C13 88°, C10–C13–C12 88°

C/C=C/C(=O)OCC(C)=O

20
C/C=C/C(=O)OCC(C)=O
C 0.0428 -0.3792 0.0328
C 0.0538 -0.2412 -0.0221
C 0.0529 -0.1301 0.0520
C 0.0647 0.0021 -0.0122
O 0.0777 0.0232 -0.1303
O 0.0578 0.1007 0.0798
C 0.0732 0.2327 0.0278
C -0.0514 0.2896 -0.0386
C -0.1789 0.2104 -0.0344
O -0.0431 0.3987 -0.0900
H 0.1292 -0.4387 0.0034
H 0.0357 -0.3788 0.1412
H -0.0452 -0.4293 -0.0079
H 0.0633 -0.2296 -0.1294
H 0.0439 -0.1323 0.1597
H 0.1546 0.2365 -0.0442
H 0.0971 0.2953 0.1134
H -0.2001 0.1778 0.0674
H -0.1678 0.1209 -0.0957
H -0.2599 0.2714 -0.0728

Bonds of each atom but hydrogen, with their lengths:
C1: C2 0.1489, H11 0.1089, H12 0.1086, H13 0.1091
C2: C1 0.1489, C3 0.1335, H14 0.1083
C3: C2 0.1335, C4 0.1474, H15 0.1081
C4: C3 0.1474, O5 0.1207, O6 0.1350
O5: C4 0.1207
O6: C4 0.1350, C7 0.1427
C7: O6 0.1427, C8 0.1522, H16 0.1087, H17 0.1087
C8: C7 0.1522, C9 0.1502, O10 0.1209
C9: C8 0.1502, H18 0.1090, H19 0.1090, H20 0.1084
O10: C8 0.1209

Angles: C1–C2–C3 124°, C2–C3–C4 120°, C3–C4–O5 126°, C3–C4–O6 111°, O5–C4–O6 123°, C4–O6–C7 115°, O6–C7–C8 115°, C7–C8–C9 119°, C7–C8–O10 118°, C9–C8–O10 123°

C=CC/C=C\C#N

14
C=CC/C=C\C#N
C 0.2001 -0.1635 -0.0129
C 0.0745 -0.1198 -0.0196
C 0.0207 -0.0057 0.0623
C -0.0137 0.1106 -0.0255
C -0.1369 0.1590 -0.0456
C -0.2522 0.1036 0.0184
N -0.3461 0.0589 0.0696
H 0.2715 -0.1188 0.0549
H 0.2344 -0.2454 -0.0745
H 0.0048 -0.1662 -0.0885
H 0.0965 0.0251 0.1345
H -0.0677 -0.0375 0.1176
H 0.0683 0.1572 -0.0787
H -0.1541 0.2425 -0.1119

Bonds of each atom but hydrogen, with their lengths:
C1: C2 0.1332, H8 0.1081, H9 0.1081
C2: C1 0.1332, C3 0.1504, H10 0.1084
C3: C2 0.1504, C4 0.1497, H11 0.1091, H12 0.1090
C4: C3 0.1497, C5 0.1339, H13 0.1083
C5: C4 0.1339, C6 0.1430, H14 0.1080
C6: C5 0.1430, N7 0.1159
N7: C6 0.1159

Angles: C1–C2–C3 124°, C2–C3–C4 111°, C3–C4–C5 125°, C4–C5–C6 122°, C5–C6–N7 180°

C=CO[C@@H](C=C)/C=C/C#CC

23
C=CO[C@@H](C=C)/C=C/C#CC
C -0.2107 -0.0298 0.2108
C -0.1457 0.0821 0.2426
O -0.0779 0.1669 0.1611
C -0.0755 0.1364 0.0225
C -0.0340 0.2603 -0.0516
C 0.0003 0.3756 0.0054
C 0.0208 0.0249 -0.0068
C -0.0090 -0.0786 -0.0861
C 0.0830 -0.1819 -0.1201
C 0.1587 -0.2713 -0.1502
C 0.2506 -0.3789 -0.1855
H -0.2146 -0.0709 0.1113
H -0.2607 -0.0832 0.2899
H -0.1418 0.1184 0.3443
H -0.1761 0.1074 -0.0101
H -0.0317 0.2491 -0.1594
H -0.0012 0.3873 0.1126
H 0.0302 0.4598 -0.0552
H 0.1195 0.0349 0.0367
H -0.1087 -0.0864 -0.1281
H 0.2307 -0.4676 -0.1256
H 0.3537 -0.3487 -0.1682
H 0.2400 -0.4057 -0.2904

Bonds of each atom but hydrogen, with their lengths:
C1: C2 0.1333, H12 0.1077, H13 0.1077
C2: C1 0.1333, O3 0.1358, H14 0.1081
O3: C2 0.1358, C4 0.1419
C4: O3 0.1419, C5 0.1502, C7 0.1502, H15 0.1097
C5: C4 0.1502, C6 0.1331, H16 0.1084
C6: C5 0.1331, H17 0.1078, H18 0.1080
C7: C4 0.1502, C8 0.1337, H19 0.1083
C8: C7 0.1337, C9 0.1424, H20 0.1085
C9: C8 0.1424, C10 0.1209
C10: C9 0.1209, C11 0.1458
C11: C10 0.1458, H21 0.1089, H22 0.1088, H23 0.1088

Angles: C1–C2–O3 129°, C2–O3–C4 117°, O3–C4–C5 108°, O3–C4–C7 111°, C5–C4–C7 110°, C4–C5–C6 125°, C4–C7–C8 123°, C7–C8–C9 124°, C8–C9–C10 178°, C9–C10–C11 180°